Conformers, computed (gas phase, atoms numbered as in the SMILES, hydrogens last, ±0.004 eV):

C=C/C=N/c1ccc(OC)cc1

conformer: shape | energy above the lowest (eV)
1: C1-C2-C3-N4 -180°; C3-N4-C5-C6 145°; C7-C8-O9-C10 0° | 0.000
2: C1-C2-C3-N4 8°; C3-N4-C5-C6 37°; C7-C8-O9-C10 179° | 0.118

C=C/C=N\c1ccc(OC)cc1

1: C1-C2-C3-N4 177°; C3-N4-C5-C6 127°; C7-C8-O9-C10 0° | 0.000
2: C1-C2-C3-N4 180°; C3-N4-C5-C6 90°; C7-C8-O9-C10 178° | 0.015
3: C1-C2-C3-N4 28°; C3-N4-C5-C6 67°; C7-C8-O9-C10 177° | 0.180
4: C1-C2-C3-N4 26°; C3-N4-C5-C6 70°; C7-C8-O9-C10 -1° | 0.180

C=C/C=N\c1ccco1

1: C1-C2-C3-N4 180°; C3-N4-C5-C6 -179° | 0.000
2: C1-C2-C3-N4 -33°; C3-N4-C5-C6 148° | 0.261
3: C1-C2-C3-N4 33°; C3-N4-C5-C6 82° | 0.319

C=CC/C=C/C=N/C#CC

1: C1-C2-C3-C4 115°; C2-C3-C4-C5 117°; C4-C5-C6-N7 -180° | 0.000
2: C1-C2-C3-C4 -118°; C2-C3-C4-C5 9°; C4-C5-C6-N7 -180° | 0.007
3: C1-C2-C3-C4 -12°; C2-C3-C4-C5 118°; C4-C5-C6-N7 180° | 0.008
4: C1-C2-C3-C4 -121°; C2-C3-C4-C5 121°; C4-C5-C6-N7 180° | 0.019
5: C1-C2-C3-C4 120°; C2-C3-C4-C5 -121°; C4-C5-C6-N7 -180° | 0.019